# Isomers of C14H16ClF2N3O2S (calculated, gas phase, 298.15 K, from a machine-learned potential, ±1.4 kJ/mol)

{"isomer": "C[C@]1(F)C[C@H]([C@@](F)(C#N)N[C@@H]2CC[C@@H](C(=O)O)C2)S[C@@]1(Cl)C#N", "delta_h_relative_to_the_lowest_isomer_listed_kj_per_mol": 11}
{"isomer": "C[C@]1(F)C[C@@H]([C@](F)(C#N)N[C@H]2CC[C@@H](C(=O)O)C2)S[C@]1(Cl)C#N", "delta_h_relative_to_the_lowest_isomer_listed_kj_per_mol": 0}
{"isomer": "C[C@]1(F)C[C@H]([C@@](F)(C#N)N[C@@H]2CC[C@H](C(=O)O)C2)S[C@]1(Cl)C#N", "delta_h_relative_to_the_lowest_isomer_listed_kj_per_mol": 0}
{"isomer": "C[C@]1(F)C[C@@H]([C@](F)(C#N)N[C@H]2CC[C@H](C(=O)O)C2)S[C@@]1(Cl)C#N", "delta_h_relative_to_the_lowest_isomer_listed_kj_per_mol": 10}